Enthalpies of homolysis (calculated, gas phase, 298.15 K, some bonds left out, from a machine-learned potential, ±2 kJ/mol)

**O=C(O)N[SiH3]**

bond: radicals formed; enthalpy of homolysis (kJ/mol)
C-O: O=[C]N[SiH3] + [OH]; 461
C-N: O=[C]O + [NH][SiH3]; 460
N-Si: [NH]C(=O)O + [SiH3]; 470
O-H: [O]C(=O)N[SiH3] + [H]; 462
N-H: O=C(O)[N][SiH3] + [H]; 477
Si-H: O=C(O)N[SiH2] + [H]; 389

**O=C(O)CSCBr**

C-O: O=[C]CSCBr + [OH]; 453
C-C: O=[C]O + [CH2]SCBr; 355
C-S: [CH2]C(=O)O + [S]CBr; 294
C-S: O=C(O)C[S] + [CH2]Br; 311
C-Br: [CH2]SCC(=O)O + [Br]; 265
O-H: [O]C(=O)CSCBr + [H]; 459
C-H: O=C(O)[CH]SCBr + [H]; 367
C-H: O=C(O)CS[CH]Br + [H]; 398

**COC(=O)CC(CN)CCO**

C-O: [CH3] + NCC(CCO)CC([O])=O; 367
C-O: C[O] + NCC(C[C]=O)CCO; 416
C-C: CO[C]=O + [CH2]C(CN)CCO; 386
C-C: [CH2]C(=O)OC + NC[CH]CCO; 344
C-C: COC(=O)C[CH]CCO + [CH2]N; 333
C-N: [CH2]C(CCO)CC(=O)OC + [NH2]; 354
C-C: COC(=O)C[CH]CN + [CH2]CO; 376
C-C: [CH2]C(CN)CC(=O)OC + [CH2]O; 366
C-O: [CH2]CC(CN)CC(=O)OC + [OH]; 397
C-H: [CH2]OC(=O)CC(CN)CCO + [H]; 417
C-H: COC(=O)[CH]C(CN)CCO + [H]; 391
C-H: COC(=O)C[C](CN)CCO + [H]; 402
C-H: COC(=O)CC([CH]N)CCO + [H]; 393
N-H: COC(=O)CC(C[NH])CCO + [H]; 418
C-H: COC(=O)CC([CH]CO)CN + [H]; 414
C-H: COC(=O)CC(CN)C[CH]O + [H]; 386
O-H: COC(=O)CC(CN)CC[O] + [H]; 439

**C[Si](C)(C)C=NO**

C-Si: [CH3] + C[Si](C)C=NO; 383
C-Si: C[Si](C)C + [CH]=NO; 404
N-O: C[Si](C)(C)C=[N] + [OH]; 243
C-H: [CH2][Si](C)(C)C=NO + [H]; 424
O-H: C[Si](C)(C)C=N[O] + [H]; 338

**Clc1ccc(C(c2ccccc2)C2CC2)cc1**

C-Cl: [Cl] + [c]1ccc(C(c2ccccc2)C2CC2)cc1; 407
C-C: Clc1cc[c]cc1 + [CH](c1ccccc1)C1CC1; 373
C-C: Clc1ccc([CH]C2CC2)cc1 + [c]1ccccc1; 368
C-C: Clc1ccc([CH]c2ccccc2)cc1 + [CH]1CC1; 339
C-H: Clc1[c]cc(C(c2ccccc2)C2CC2)cc1 + [H]; 477
C-H: Clc1c[c]c(C(c2ccccc2)C2CC2)cc1 + [H]; 470
C-H: Clc1ccc([C](c2ccccc2)C2CC2)cc1 + [H]; 345
C-H: Clc1ccc(C(c2[c]cccc2)C2CC2)cc1 + [H]; 471
C-H: Clc1ccc(C(c2c[c]ccc2)C2CC2)cc1 + [H]; 471
C-H: Clc1ccc(C(c2cc[c]cc2)C2CC2)cc1 + [H]; 472
C-H: Clc1ccc(C([C]2CC2)c2ccccc2)cc1 + [H]; 443
C-H: Clc1ccc(C(c2ccccc2)C2[CH]C2)cc1 + [H]; 456

**CC(=O)Oc1c[nH]c2cc(Br)ccc12**

C-C: [CH3] + O=[C]Oc1c[nH]c2cc(Br)ccc12; 399
C-O: C[C]=O + [O]c1c[nH]c2cc(Br)ccc12; 283
C-O: CC([O])=O + Brc1ccc2[c]c[nH]c2c1; 439
C-Br: CC(=O)Oc1c[nH]c2c[c]ccc12 + [Br]; 345
C-H: [CH2]C(=O)Oc1c[nH]c2cc(Br)ccc12 + [H]; 410
C-H: CC(=O)Oc1[c][nH]c2cc(Br)ccc12 + [H]; 503
N-H: CC(=O)OC1=C[N]c2cc(Br)ccc21 + [H]; 372
C-H: CC(=O)Oc1c[nH]c2[c]c(Br)ccc12 + [H]; 481
C-H: CC(=O)Oc1c[nH]c2cc(Br)[c]cc12 + [H]; 479
C-H: CC(=O)Oc1c[nH]c2cc(Br)c[c]c12 + [H]; 477

**Clc1ccc(CSSCc2ccco2)cc1**

C-Cl: [Cl] + [c]1ccc(CSSCc2ccco2)cc1; 407
C-C: Clc1cc[c]cc1 + [CH2]SSCc1ccco1; 419
C-S: [CH2]c1ccc(Cl)cc1 + [S]SCc1ccco1; 208
S-S: [S]Cc1ccc(Cl)cc1 + [S]Cc1ccco1; 295
C-S: [S]SCc1ccc(Cl)cc1 + [CH2]c1ccco1; 194
C-C: [CH2]SSCc1ccc(Cl)cc1 + [c]1ccco1; 452
C-H: Clc1[c]cc(CSSCc2ccco2)cc1 + [H]; 478
C-H: Clc1c[c]c(CSSCc2ccco2)cc1 + [H]; 475
C-H: Clc1ccc([CH]SSCc2ccco2)cc1 + [H]; 363
C-H: Clc1ccc(CSS[CH]c2ccco2)cc1 + [H]; 347
C-H: Clc1ccc(CSSCc2[c]cco2)cc1 + [H]; 504
C-H: Clc1ccc(CSSCc2c[c]co2)cc1 + [H]; 502
C-H: Clc1ccc(CSSCc2cc[c]o2)cc1 + [H]; 502

**C=CC(CC#N)OC(=O)CC(C)=O**

C-C: [CH]=C + CC(=O)CC(=O)O[CH]CC#N; 424
C-C: C=C[CH]OC(=O)CC(C)=O + [CH2]C#N; 285
C-C: [CH2]C(C=C)OC(=O)CC(C)=O + [C]#N; 509
C-O: C=C[CH]CC#N + CC(=O)CC([O])=O; 324
C-O: C=CC([O])CC#N + CC(=O)C[C]=O; 426
C-C: C=CC(CC#N)O[C]=O + [CH2]C(C)=O; 367
C-C: [CH2]C(=O)OC(C=C)CC#N + C[C]=O; 329
C-C: C=CC(CC#N)OC(=O)C[C]=O + [CH3]; 361
C-H: [CH]=CC(CC#N)OC(=O)CC(C)=O + [H]; 470
C-H: C=[C]C(CC#N)OC(=O)CC(C)=O + [H]; 463
C-H: C=C[C](CC#N)OC(=O)CC(C)=O + [H]; 359
C-H: C=CC([CH]C#N)OC(=O)CC(C)=O + [H]; 398
C-H: C=CC(CC#N)OC(=O)[CH]C(C)=O + [H]; 391
C-H: [CH2]C(=O)CC(=O)OC(C=C)CC#N + [H]; 404